## Enthalpies of isomers (computed, gas phase, 298.15 K)

### C7H11N2P (±1.9 kJ/mol)

isomer: ΔH relative to the lowest isomer listed (kJ/mol)
Cc1cncnc1P(C)C: 33.4
CP(C)c1ccnc(N)c1: 0.0

### C14H26N2O2S (±1.2 kJ/mol)

O=S(=O)(N[C@@H]1C[C@@H]2CCCCN[C@H]2C1)C1CCCC1: 10.7
O=S(=O)(N[C@@H]1C[C@H]2CCCCN[C@H]2C1)C1CCCC1: 0.8
O=S(=O)(N[C@@H]1C[C@H]2CCCCN[C@@H]2C1)C1CCCC1: 9.8
O=S(=O)(N[C@@H]1C[C@@H]2CCCCN[C@@H]2C1)C1CCCC1: 0.0

### C6H11N (±0.7 kJ/mol)

C=CC/C=C(\C)N: 8.9
C=CC/C=C(/C)N: 0.0

### C8H14O2 (±0.8 kJ/mol)

C1CC[C@@H]2OCO[C@H]2CC1: 7.1
C1CC[C@@H]2OCO[C@@H]2CC1: 0.0

### C2H3ClS (±0.9 kJ/mol)

S/C=C\Cl: 0.0
S=CCCl: 15.1

### C13H10O (±3 kJ/mol)

C#Cc1ccc2cccc(OC)c2c1: 5.0
C#Cc1cccc2ccc(OC)cc12: 0.0

### C12H18ClN5OS (±1.3 kJ/mol)

NC(=O)[C@@H]1C[C@@H](/C=C(\Cl)c2csnn2)CC[C@@H](N)CN1: 0.0
NC(=O)[C@@H]1C[C@@H](/C=C(/Cl)c2csnn2)CC[C@@H](N)CN1: 5.3
NC(=O)[C@@H]1C[C@@H](/C=C(/Cl)c2csnn2)CC[C@H](N)CN1: 10.1
NC(=O)[C@@H]1C[C@H](/C=C(/Cl)c2csnn2)CC[C@@H](N)CN1: 1.8

### C12H14N2 (±1 kJ/mol)

NC/C=C/C=C/C=C/c1ccncc1: 0.0
NC/C=C/C=C\C=C\c1ccncc1: 5.9
NC/C=C/C=C/C=C\c1ccncc1: 10.3
NC/C=C/C=C\C=C/c1ccncc1: 17.2